Isomers of C9H16N2O, computed (isolated molecules, 298.15 K, ±0.9 kJ/mol):

| isomer | ΔH relative to the lowest isomer listed (kJ/mol) |
| --- | --- |
| O/N=C/[C@@]12CCC[C@@H]1CCNC2 | 0.0 |
| O/N=C/[C@@]12CCC[C@H]1CCNC2 | 7.1 |
| O/N=C\[C@@]12CCC[C@@H]1CCNC2 | 9.6 |
| O/N=C\[C@@]12CCC[C@H]1CCNC2 | 16.5 |